Computed proton affinities (isolated molecules, 298.15 K, ±3 kJ/mol):

COC(=O)c1cccc(NC(=O)CC=O)c1:

ion formed: atom; proton affinity (kJ/mol)
COC(=O)c1cccc(NC(=[OH+])CC=O)c1: O; 887
COC(=[OH+])c1cccc(NC(=O)CC=O)c1: O; 873
C[OH+]C(=O)c1cccc(NC(=O)CC=O)c1: O; 787

COC(=O)c1cccc(NC(=O)CCO)c1:

COC(=O)c1cccc(NC(=[OH+])CCO)c1: O; 914
COC(=[OH+])c1cccc(NC(=O)CCO)c1: O; 878
C[OH+]C(=O)c1cccc(NC(=O)CCO)c1: O; 787

COC(=O)c1cccc(NC(=O)CCl)c1:

COC(=[OH+])c1cccc(NC(=O)CCl)c1: O; 860
COC(=O)c1cccc(NC(=[OH+])CCl)c1: O; 856
C[OH+]C(=O)c1cccc(NC(=O)CCl)c1: O; 769

COC(=O)c1cccc(NC(=O)CN)c1:

COC(=O)c1cccc(NC(=O)C[NH3+])c1: N; 919
COC(=O)c1cccc(NC(=[OH+])CN)c1: O; 911
COC(=[OH+])c1cccc(NC(=O)CN)c1: O; 878